**Calculated geometry (isolated molecules, Å, at the energy minimum)**

35
C10H15N5O4S
N 3.0303 -2.6394 -0.2048
C 1.3304 3.1358 0.6510
H 1.2955 3.4108 -0.4027
O 2.6222 -3.7470 0.1013
C -1.7540 -2.9897 -0.7818
N 2.5828 -0.3599 0.2749
H -2.1969 -3.6220 1.2307
C -0.0729 2.7608 1.1025
H -1.0026 1.3107 -1.7229
N -0.8510 2.1175 -1.1278
O 4.1402 -2.3615 -0.6163
H -2.7546 -3.1224 -1.1986
C 1.7124 0.6557 0.3984
H -0.0660 2.4437 2.1489
C -0.0411 -0.8241 -0.1561
H -0.4886 -3.7840 0.7779
O -2.1921 -0.5499 -1.5986
C -1.5120 -3.8773 0.4259
C 2.2837 1.9656 0.8475
H -0.7538 3.6051 1.0160
S -1.7699 -1.2557 -0.4185
H -1.5668 1.2747 0.6810
O -2.4594 -1.0342 0.8180
N -2.0349 2.9233 -1.1328
H -1.9616 3.5621 -1.9114
H 1.6963 3.9986 1.2056
C 0.3403 0.4786 0.1663
H 3.2335 2.1097 0.3339
H 2.5254 1.8464 1.9084
H -2.8499 2.3366 -1.2860
C 2.0645 -1.5132 -0.0593
C -0.6300 1.6339 0.2424
N 0.8083 -1.8390 -0.2770
H -1.6816 -4.9136 0.1408
H -1.0262 -3.1367 -1.5765
SMILES: CCS(=O)(=O)c1nc([N+](=O)[O-])nc2c1[C@H](NN)CCC2

27
C10H5F3N4O4S
C -0.1071 0.9770 -1.3184
C 2.4015 0.6595 -1.2007
C -0.0794 1.4493 -2.6713
H 1.2087 -3.4371 1.7332
O 2.8194 -1.4826 0.9747
F 3.3014 0.9478 -0.2766
H 0.3582 -0.9888 3.4032
C -3.5238 1.6726 -1.9726
F 2.4460 1.6265 -2.1158
S 2.0077 -0.6310 1.7875
N -0.1629 1.8129 -3.7667
N -4.6689 2.0750 -2.6747
C 0.4585 -2.8627 2.2705
C -2.5484 1.3209 -1.3653
N -0.4674 0.0309 1.2280
C 1.0044 0.5670 -0.5992
H -0.3386 -2.5872 1.5837
O -5.1689 3.1359 -2.3367
O -5.0554 1.3243 -3.5561
C 0.7432 0.0619 0.6866
C 1.0790 -1.6358 2.9121
N -1.5278 0.4656 0.5643
H 0.0284 -3.4913 3.0473
H 1.8598 -1.8993 3.6292
O 2.5703 0.4637 2.5107
C -1.3658 0.9053 -0.6816
F 2.7280 -0.4806 -1.7951
SMILES: CCS(=O)(=O)c1nnc(C#C[N+](=O)[O-])c(C#N)c1C(F)(F)F